Bond dissociation enthalpies, computed (isolated molecules, 298.15 K, from a machine-learned potential, ±0.5 kcal/mol)

N#CC1COC(=O)C1

bond: radicals formed, bond dissociation enthalpy (kcal/mol)
- C-H: N#C[C]1COC(=O)C1 + [H], 90.5
- C-H: N#CC1[CH]C(=O)OC1 + [H], 97.6
- C-H: N#CC1[CH]OC(=O)C1 + [H], 98.5
- C-C: [C]#N + O=C1C[CH]CO1, 115.8

N#CC1COC(=O)C1c1ccc(N)cc1

- C-H: N#CC1COC(=O)[C]1c1ccc(N)cc1 + [H], 81.1
- C-H: N#C[C]1COC(=O)C1c1ccc(N)cc1 + [H], 91.6
- N-H: N#CC1COC(=O)C1c1ccc([NH])cc1 + [H], 92.0
- C-H: N#CC1[CH]OC(=O)C1c1ccc(N)cc1 + [H], 98.5
- C-C: N#CC1[CH]C(=O)OC1 + Nc1cc[c]cc1, 101.4
- C-N: N#CC1COC(=O)C1c1cc[c]cc1 + [NH2], 105.0
- C-H: N#CC1COC(=O)C1c1[c]cc(N)cc1 + [H], 112.6
- C-H: N#CC1COC(=O)C1c1c[c]c(N)cc1 + [H], 113.5
- C-C: [C]#N + Nc1ccc(C2[CH]COC2=O)cc1, 117.3

N#CCC1C(=O)OCC1C=O

- C-C: [CH2]C#N + O=CC1[CH]C(=O)OC1, 78.0
- C-C: N#CCC1[CH]COC1=O + [CH]=O, 80.7
- C-H: N#CCC1[C](C=O)COC1=O + [H], 89.4
- C-H: N#CCC1C(=O)OCC1[C]=O + [H], 90.3
- C-H: N#CC[C]1C(=O)OCC1C=O + [H], 93.5
- C-H: N#C[CH]C1C(=O)OCC1C=O + [H], 94.0
- C-H: N#CCC1C(=O)O[CH]C1C=O + [H], 97.5
- C-C: [C]#N + [CH2]C1C(=O)OCC1C=O, 120.7

N#CCC1C(=O)OCC1CCO

- C-C: [CH2]C#N + O=C1[CH]C(CCO)CO1, 78.7
- C-C: [CH2]C1COC(=O)C1CC#N + [CH2]O, 87.1
- C-C: N#CCC1[CH]COC1=O + [CH2]CO, 90.2
- C-H: N#CC[C]1C(=O)OCC1CCO + [H], 92.1
- C-H: N#C[CH]C1C(=O)OCC1CCO + [H], 92.8
- C-H: N#CCC1C(=O)OCC1C[CH]O + [H], 94.4
- C-O: [CH2]CC1COC(=O)C1CC#N + [OH], 95.1
- C-H: N#CCC1[C](CCO)COC1=O + [H], 95.5
- C-H: N#CCC1C(=O)O[CH]C1CCO + [H], 97.7
- C-H: N#CCC1C(=O)OCC1[CH]CO + [H], 99.1
- O-H: N#CCC1C(=O)OCC1CC[O] + [H], 105.0
- C-C: [C]#N + [CH2]C1C(=O)OCC1CCO, 120.5